Bonds broken and formed, calculated (isolated molecules, 298.15 K, bond dissociation enthalpies in kJ/mol, ±2 kJ/mol)

C[Si](C)(C)C=CC(F)F + hydrogen sulfide, S → C[Si](C)(C)C=CS + FCF; broken C-C in C[Si](C)(C)C=CC(F)F 421.8, S-H in hydrogen sulfide, S 380.5; formed C-S in C[Si](C)(C)C=CS 354.6, C-H in FCF 425.1; ΔH 802.3 - 779.7 = 22.6 kJ/mol